Calculated conformers of C=CC[C@H](N)CC(C)(C)C (isolated molecules, atoms numbered as in the SMILES, hydrogens last, from a machine-learned potential, ±0.1 kcal/mol)

conformer,shape,energy above the lowest (kcal/mol)
1,C1-C2-C3-C4 111°; C2-C3-C4-N5 -61°; C3-C4-N5-H17 47°; C3-C4-C6-C7 -174°; C4-C6-C7-C8 -78°,0.00
2,C1-C2-C3-C4 -118°; C2-C3-C4-N5 -170°; C3-C4-N5-H17 -178°; C3-C4-C6-C7 -148°; C4-C6-C7-C8 -53°,0.59
3,C1-C2-C3-C4 -119°; C2-C3-C4-N5 -167°; C3-C4-N5-H17 -66°; C3-C4-C6-C7 -172°; C4-C6-C7-C8 -78°,0.89
4,C1-C2-C3-C4 -109°; C2-C3-C4-N5 66°; C3-C4-N5-H17 56°; C3-C4-C6-C7 -160°; C4-C6-C7-C8 54°,1.03
5,C1-C2-C3-C4 -109°; C2-C3-C4-N5 -57°; C3-C4-N5-H17 56°; C3-C4-C6-C7 -173°; C4-C6-C7-C8 163°,1.19